Enthalpies of isomers (calculated, gas phase, 298.15 K)

C6H9F3O3S (±0.2 kcal/mol):

| isomer | relative enthalpy (kcal/mol) |
| --- | --- |
| C[S@@](=O)C[C@H](CC=O)OC(F)(F)F | 0.0 |
| C[S@@](=O)C[C@@H](CC=O)OC(F)(F)F | 1.1 |

C10H16 (±0.2 kcal/mol):

| isomer | relative enthalpy (kcal/mol) |
| --- | --- |
| CC#C[C@@H]1CC[C@H]1C(C)C | 0.0 |
| CC#C[C@@H]1CC[C@@H]1C(C)C | 0.9 |

C11H19BrN6O3 (±0.3 kcal/mol):

| isomer | relative enthalpy (kcal/mol) |
| --- | --- |
| COC(=O)[C@@]1(N[C@@H](N)CCc2nnno2)CC[C@H](Br)CN1 | 0.0 |
| COC(=O)[C@@]1(N[C@H](N)CCc2nnno2)CC[C@H](Br)CN1 | 0.5 |
| COC(=O)[C@@]1(N[C@H](N)CCc2nnno2)CC[C@@H](Br)CN1 | 2.1 |
| COC(=O)[C@@]1(N[C@@H](N)CCc2nnno2)CC[C@@H](Br)CN1 | 3.2 |

C11H9NO3S (±0.3 kcal/mol):

| isomer | relative enthalpy (kcal/mol) |
| --- | --- |
| C=C/C=C(/C(=O)S)c1ccc([N+](=O)[O-])cc1 | 0.0 |
| C=C/C=C(\C(=O)S)c1ccc([N+](=O)[O-])cc1 | 1.7 |

C14H22N4O4S2 (±1 kcal/mol):

| isomer | relative enthalpy (kcal/mol) |
| --- | --- |
| NCN([C@@H](N)O)S(=O)(=O)[C@H]1SCCC[C@H]1C(=O)Nc1ccccc1 | 0.0 |
| C[C@@](CC(=O)C1CCC1)(O[C@@H]1CCCN1)S(=O)(=O)Nc1ncns1 | 43.5 |
| Cc1cc(/C=N/O)ccc1O[C@@]1(S(N)(=O)=O)CCCC[C@H](NN)S1 | 78.2 |
| O=CN([C@@H]1CNC[C@@H]2CSC[C@H]2[C@@H]([N+](=O)[O-])C1)[C@]12NCO[C@H]1CS2 | 97.9 |

C11H14N2O (±0.6 kcal/mol):

| isomer | relative enthalpy (kcal/mol) |
| --- | --- |
| CC(C)(C)c1ccc2nc(O)[nH]c2c1 | 0.0 |
| CC(C)(C)c1nc2ccc(O)cc2[nH]1 | 2.0 |
| CC(C)c1ccc2nc(CO)[nH]c2c1 | 8.1 |
| COc1nc2ccc(C(C)C)cc2[nH]1 | 11.2 |
| COc1ccc2nc(C(C)C)[nH]c2c1 | 15.0 |
| COc1ccc2c(N(C)C)c[nH]c2c1 | 38.3 |